# Reaction enthalpies from bond strengths, computed (gas phase, 298.15 K, bond dissociation enthalpies in kJ/mol, ±1.8 kJ/mol)

C=CC=N + hydrogen peroxide, OO -> water, O + C=C(O)C=N: ΔH -305.4 kJ/mol
  broken: H-C in C=CC=N 441.1, O-O in hydrogen peroxide, OO 209.5
  formed: H-O in water, O 496.4, C-O in C=C(O)C=N 459.6

C=N + hydrogen fluoride, F -> N=CF + hydrogen, [H][H]: ΔH 38.3 kJ/mol
  broken: C-H in C=N 401.1, F-H in hydrogen fluoride, F 570.3
  formed: C-F in N=CF 497.7, H-H in hydrogen, [H][H] 435.4

CC#CC=N + ammonia, N -> CC#CN + C=N: ΔH 65.2 kJ/mol
  broken: C-C in CC#CC=N 514.9, N-H in ammonia, N 448.6
  formed: C-N in CC#CN 497.2, C-H in C=N 401.1